**Enthalpies of isomers (computed, isolated molecules, 298.15 K)**

**C11H16O3 (±0.01 eV)**

isomer	ΔH relative to the lowest isomer listed (eV)
C=C[C@H](CC(C)=O)C[C@@H](C=C)C(=O)O	0.033
C=C[C@H](CC(C)=O)C[C@H](C=C)C(=O)O	0.000

**C10H9ClN2S (±0.03 eV)**

isomer	ΔH relative to the lowest isomer listed (eV)
C#CCNC(=S)Nc1ccc(Cl)cc1	1.303
CSc1cc(-c2ccc(Cl)cc2)[nH]n1	0.023
CSc1cc(-c2ccc(Cl)cc2)n[nH]1	0.000

**C8H15F2NO (±0.01 eV)**

isomer	ΔH relative to the lowest isomer listed (eV)
OC[C@H]1CCN[C@H](C(F)F)CC1	0.005
OC[C@H]1CCN[C@@H](C(F)F)CC1	0.000

**C13H18O (±0.01 eV)**

isomer	ΔH relative to the lowest isomer listed (eV)
Cc1ccc(/C=C(/O)CC(C)C)cc1	0.101
Cc1ccc(/C=C(\O)CC(C)C)cc1	0.000

**C5H10O2Si (±0.008 eV)**

isomer	ΔH relative to the lowest isomer listed (eV)
C/C(O)=C\C(=O)C[SiH3]	0.452
C/C(O)=C/C(=O)C[SiH3]	0.000

**C4H8N2O2 (±0.008 eV)**

isomer	ΔH relative to the lowest isomer listed (eV)
CC(=O)N[N@]1C[C@@H]1O	0.013
CC(=O)N[N@]1C[C@H]1O	0.000